## Calculated vibrations (isolated molecules, harmonic)

### O=C(O)c1nnn(Cc2nnncc2C(=O)Nc2ccon2)n1, C10H7N9O4

Frequencies (harmonic, cm-1): 30, 32, 47, 52, 63, 65, 80, 111, 128, 165, 176, 194, 204, 250, 294, 322, 328, 362, 370, 381, 424, 446, 526, 555, 567, 580, 600, 648, 693, 698, 703, 707, 717, 748, 752, 792, 800, 811, 833, 871, 893, 917, 928, 965, 971, 975, 987, 1016, 1041, 1073, 1086, 1087, 1161, 1164, 1168, 1178, 1246, 1253, 1263, 1308, 1322, 1326, 1330, 1384, 1415, 1425, 1444, 1447, 1484, 1507, 1532, 1537, 1575, 1602, 1642, 1757, 1830, 3090, 3148, 3188, 3282, 3320, 3599, 3765
Zero-point energy: 525 kJ/mol
Entropy at 298.15 K (vibrations below 60 cm^-1 counted as 60): 591.3 J/(mol K)
Rotational constants (GHz): 0.468, 0.221, 0.187

### O=C(O)c1noc(Cc2cnncn2)n1, C7H5N5O3

Frequencies (harmonic, cm-1): 14, 24, 42, 52, 139, 160, 198, 284, 319, 348, 364, 411, 481, 523, 567, 597, 672, 680, 687, 731, 779, 812, 841, 867, 914, 946, 962, 991, 999, 1012, 1047, 1070, 1134, 1167, 1174, 1245, 1291, 1315, 1324, 1335, 1379, 1459, 1471, 1474, 1536, 1576, 1598, 1627, 1832, 3076, 3150, 3200, 3211, 3772
Zero-point energy: 352 kJ/mol
Entropy at 298.15 K (vibrations below 60 cm^-1 counted as 60): 464.5 J/(mol K)
Rotational constants (GHz): 1.474, 0.301, 0.272

### O=C(O)c1noc2ccccc12, C8H5NO3

Frequencies (harmonic, cm-1): 71, 118, 138, 226, 302, 336, 400, 430, 513, 569, 599, 606, 624, 642, 748, 749, 768, 789, 804, 874, 904, 971, 988, 1005, 1023, 1062, 1138, 1164, 1222, 1255, 1303, 1348, 1378, 1455, 1468, 1527, 1543, 1648, 1664, 1838, 3196, 3210, 3227, 3229, 3724
Zero-point energy: 316 kJ/mol
Entropy at 298.15 K (vibrations below 60 cm^-1 counted as 60): 389.2 J/(mol K)
Rotational constants (GHz): 2.080, 0.738, 0.545